Computed conformers (isolated molecules, atoms numbered as in the SMILES, hydrogens last, from a machine-learned potential, ±0.004 eV)

C=C[C@H](C#N)S/C=C/c1ccncc1

| conformer | shape | ΔE (eV) |
| --- | --- | --- |
| 1 | C1-C2-C3-C4 7°; C2-C3-S6-C7 65°; C3-S6-C7-C8 -146°; C7-C8-C9-C10 -174° | 0.000 |
| 2 | C1-C2-C3-C4 7°; C2-C3-S6-C7 64°; C3-S6-C7-C8 150°; C7-C8-C9-C10 1° | 0.013 |
| 3 | C1-C2-C3-C4 7°; C2-C3-S6-C7 -176°; C3-S6-C7-C8 141°; C7-C8-C9-C10 168° | 0.041 |
| 4 | C1-C2-C3-C4 -122°; C2-C3-S6-C7 71°; C3-S6-C7-C8 -140°; C7-C8-C9-C10 13° | 0.058 |

C=C[C@H](C#N)S/C=C\c1ccncc1

| conformer | shape | ΔE (eV) |
| --- | --- | --- |
| 1 | C1-C2-C3-C4 5°; C2-C3-S6-C7 64°; C3-S6-C7-C8 -164°; C7-C8-C9-C10 -26° | 0.000 |
| 2 | C1-C2-C3-C4 5°; C2-C3-S6-C7 64°; C3-S6-C7-C8 -167°; C7-C8-C9-C10 -21° | 0.001 |
| 3 | C1-C2-C3-C4 6°; C2-C3-S6-C7 66°; C3-S6-C7-C8 164°; C7-C8-C9-C10 -152° | 0.004 |
| 4 | C1-C2-C3-C4 7°; C2-C3-S6-C7 -171°; C3-S6-C7-C8 160°; C7-C8-C9-C10 -154° | 0.040 |
| 5 | C1-C2-C3-C4 6°; C2-C3-S6-C7 -165°; C3-S6-C7-C8 -131°; C7-C8-C9-C10 51° | 0.105 |

C=C[C@H](C)S/C=C\B(O)O

| conformer | shape | ΔE (eV) |
| --- | --- | --- |
| 1 | C1-C2-C3-C4 -127°; C2-C3-S5-C6 -63°; C3-S5-C6-C7 -145°; C6-C7-B8-O9 10°; C7-B8-O9-H20 0° | 0.000 |
| 2 | C1-C2-C3-C4 -126°; C2-C3-S5-C6 -63°; C3-S5-C6-C7 143°; C6-C7-B8-O9 173°; C7-B8-O9-H20 179° | 0.014 |
| 3 | C1-C2-C3-C4 -118°; C2-C3-S5-C6 65°; C3-S5-C6-C7 -139°; C6-C7-B8-O9 10°; C7-B8-O9-H20 -2° | 0.199 |
| 4 | C1-C2-C3-C4 -123°; C2-C3-S5-C6 -63°; C3-S5-C6-C7 -178°; C6-C7-B8-O9 0°; C7-B8-O9-H20 180° | 0.213 |

C=C[C@H](C)S/C=C\C

| conformer | shape | ΔE (eV) |
| --- | --- | --- |
| 1 | C1-C2-C3-C4 -124°; C2-C3-S5-C6 -63°; C3-S5-C6-C7 -156° | 0.000 |
| 2 | C1-C2-C3-C4 6°; C2-C3-S5-C6 64°; C3-S5-C6-C7 150° | 0.016 |
| 3 | C1-C2-C3-C4 4°; C2-C3-S5-C6 -163°; C3-S5-C6-C7 -151° | 0.051 |
| 4 | C1-C2-C3-C4 -123°; C2-C3-S5-C6 -174°; C3-S5-C6-C7 -150° | 0.062 |

C=C[C@H](C)S/C=C/C#N

| conformer | shape | ΔE (eV) |
| --- | --- | --- |
| 1 | C1-C2-C3-C4 -125°; C2-C3-S5-C6 -60°; C3-S5-C6-C7 -168° | 0.000 |
| 2 | C1-C2-C3-C4 7°; C2-C3-S5-C6 61°; C3-S5-C6-C7 163° | 0.019 |
| 3 | C1-C2-C3-C4 4°; C2-C3-S5-C6 -163°; C3-S5-C6-C7 -166° | 0.068 |
| 4 | C1-C2-C3-C4 -126°; C2-C3-S5-C6 -174°; C3-S5-C6-C7 -165° | 0.078 |
| 5 | C1-C2-C3-C4 0°; C2-C3-S5-C6 -69°; C3-S5-C6-C7 163° | 0.091 |

C=C[C@H](C)S/C=C/C1CC1

| conformer | shape | ΔE (eV) |
| --- | --- | --- |
| 1 | C1-C2-C3-C4 -127°; C2-C3-S5-C6 -63°; C3-S5-C6-C7 -136°; C6-C7-C8-C9 -147° | 0.000 |
| 2 | C1-C2-C3-C4 -127°; C2-C3-S5-C6 -62°; C3-S5-C6-C7 -146°; C6-C7-C8-C9 88° | 0.043 |
| 3 | C1-C2-C3-C4 -127°; C2-C3-S5-C6 -63°; C3-S5-C6-C7 -140°; C6-C7-C8-C9 -24° | 0.047 |
| 4 | C1-C2-C3-C4 -125°; C2-C3-S5-C6 178°; C3-S5-C6-C7 124°; C6-C7-C8-C9 147° | 0.087 |